# Geometry (calculated, isolated molecules, Å, at the energy minimum)

17
C5H8O3S
C 0.2243 -0.8731 -0.4574
H 2.4511 -1.2979 -0.0199
H 0.7277 -0.4627 -2.9418
H -1.8744 0.9839 2.1674
C 1.4088 -1.0598 0.0286
C -1.3030 1.6184 1.4953
H -1.6742 1.5538 0.4762
H 0.3706 -2.1889 -2.6658
S 0.3888 1.1068 1.5223
H -0.8462 -1.1398 -3.4393
C -0.0504 -1.1857 -2.7057
H -1.3168 2.6476 1.8464
O 1.0954 1.8599 0.5256
C 0.3187 -0.5876 0.9773
H -0.1000 -1.2335 1.7459
O 0.8288 1.1161 2.8886
O -0.6490 -0.8576 -1.4437

Structure: COC1=C[C@H]1S(C)(=O)=O

27
C7H13NO5S
H -0.3587 2.1142 -1.4851
H -2.8900 2.2516 1.4441
N 1.2892 -0.7138 -0.6561
C -0.0217 1.3603 -0.7720
H 1.0609 0.6678 1.6647
O 1.2315 -2.3856 0.8964
C 0.7514 -1.8284 -0.0632
O 0.9175 1.9833 0.0596
H -0.4017 -4.1832 0.0305
C -2.0065 2.4671 0.8477
H -0.2902 -0.4023 -1.9936
H 2.8467 -0.7050 0.7135
H 3.0260 0.4171 -0.6559
C -1.0389 -3.3076 -0.0551
H 1.1844 0.5268 -2.3082
O -1.2108 0.0227 1.2060
H -1.3517 -2.9831 0.9337
H -1.9005 -3.5156 -0.6788
O -0.3445 -2.2452 -0.7142
C 0.5207 0.1482 -1.5282
S -1.5327 0.9237 0.1335
H -1.1965 2.8297 1.4730
O -2.5080 0.5490 -0.8506
C 2.3264 -0.0023 0.0696
C 1.6950 1.1001 0.8906
H 2.4471 1.7408 1.3438
H -2.2442 3.1698 0.0543

Structure: COC(=O)N1CCO[C@H](S(C)(=O)=O)C1

30
C10H15ClO4
H 0.2615 1.5141 0.0994
C -0.0751 0.6832 -0.5212
O -0.8317 1.3441 2.7505
H -0.4241 -2.0880 1.2526
H 2.4642 1.4387 0.5183
O 0.1102 -0.0590 -2.8344
C 0.1966 1.0176 -1.9813
H 1.0581 -2.5515 -0.7889
C -1.7402 0.8056 2.1706
H -0.5841 -2.0363 -1.1832
H 3.3654 0.2334 1.4535
C 0.9163 -1.1733 -2.4355
H 0.7944 -1.9084 -3.2260
O 1.9530 -0.5572 0.2587
H -3.0227 1.8595 3.0255
H -1.9782 -0.2052 -1.0341
C -1.6082 -0.2541 1.1081
C 0.4506 -1.7002 -1.0984
Cl 1.8178 1.8439 -2.1438
C -1.5655 0.4529 -0.2697
O -3.0293 1.1449 2.3759
H 0.2466 -0.7177 2.1265
H -2.4778 -0.9032 1.1778
H 1.9614 -0.8645 -2.3897
H 1.7154 0.6709 1.9354
H -0.5057 1.7602 -2.3486
C -0.2744 -1.0100 1.2183
H -2.1433 1.3763 -0.2838
C 0.5669 -0.6282 -0.0184
C 2.3818 0.5115 1.0858

Structure: CO[C@]12CCO[C@H](Cl)[C@H]1C[C@H](C(=O)O)C2